Enthalpies of isomers of C11H11NO2 (calculated, isolated molecules, 298.15 K, ±3 kJ/mol)

isomer: enthalpy above the lowest of these (kJ/mol)
- O=[N+]([O-])CC=C=CCc1ccccc1: 446.3
- Cc1ccc(C[C@H](C#N)C(=O)O)cc1: 0.0